Effects of one substituent (computed, gas phase, 298.15 K, from a machine-learned potential, ±2 kJ/mol)

Bond dissociation enthalpy:

substituent: molecule; product; bond dissociation enthalpy (kJ/mol)
- phenyl: CN(C)CCCCc1ccccc1; CN(C)CCC[CH]c1ccccc1 + [H]; 371.6
- ethynyl: C#CCCCCN(C)C; C#C[CH]CCCN(C)C + [H]; 373.7
- acetyl: CC(=O)CCCCN(C)C; CC(=O)[CH]CCCN(C)C + [H]; 381.6
- acetamido: CC(=O)NCCCCN(C)C; CC(=O)N[CH]CCCN(C)C + [H]; 381.9
- amino: CN(C)CCCCN; CN(C)CCC[CH]N + [H]; 387.5
- methylthio: CSCCCCN(C)C; CS[CH]CCCN(C)C + [H]; 388.4
- nitro: CN(C)CCCC[N+](=O)[O-]; CN(C)CCC[CH][N+](=O)[O-] + [H]; 394.2
- carbamoyl: CN(C)CCCCC(N)=O; CN(C)CCC[CH]C(N)=O + [H]; 397.7
- hydroxymethyl: CN(C)CCCCCO; CN(C)CCC[CH]CO + [H]; 400.3
- cyclopropyl: CN(C)CCCCC1CC1; CN(C)CCC[CH]C1CC1 + [H]; 406.3
- chloro: CN(C)CCCCCl; CN(C)CCC[CH]Cl + [H]; 408.7
- benzyl: CN(C)CCCCCc1ccccc1; CN(C)CCC[CH]Cc1ccccc1 + [H]; 410.6
- tert-butyl: CN(C)CCCCC(C)(C)C; CN(C)CCC[CH]C(C)(C)C + [H]; 411.4
- aminomethyl: CN(C)CCCCCN; CN(C)CCC[CH]CN + [H]; 412.0
- ethyl: CCCCCCN(C)C; CC[CH]CCCN(C)C + [H]; 414.2
- bromo: CN(C)CCCCBr; CN(C)CCC[CH]Br + [H]; 414.2
- fluoro: CN(C)CCCCF; CN(C)CCC[CH]F + [H]; 416.4
- methylsulfonyl: CN(C)CCCCS(C)(=O)=O; CN(C)CCC[CH]S(C)(=O)=O + [H]; 419.4
- H: CCCCN(C)C; [CH2]CCCN(C)C + [H]; 423.6
- trifluoromethyl: CN(C)CCCCC(F)(F)F; CN(C)CCC[CH]C(F)(F)F + [H]; 425.3

Proton affinity:

substituent: molecule; product; proton affinity (kJ/mol)
- cyano: N#CCC(=O)OCC(=O)O; N#CCC(=[OH+])OCC(=O)O; 787.1
- nitro: O=C(O)COC(=O)C[N+](=O)[O-]; O=C(O)COC(=[OH+])C[N+](=O)[O-]; 803.3
- chloro: O=C(O)COC(=O)CCl; O=C(O)COC(=[OH+])CCl; 811.5
- bromo: O=C(O)COC(=O)CBr; O=C(O)COC(=[OH+])CBr; 813.4
- nitroamino: O=C(O)COC(=O)CN[N+](=O)[O-]; O=C(O)COC(=[OH+])CN[N+](=O)[O-]; 814.6
- ethynyl: C#CCC(=O)OCC(=O)O; C#CCC(=[OH+])OCC(=O)O; 831.6
- mercapto: O=C(O)COC(=O)CS; O=C(O)COC(=[OH+])CS; 832.5
- peroxycarboxy: O=C(O)COC(=O)CC(=O)OO; O=C(O)COC(=[OH+])CC(=O)OO; 837.3
- isopropyl: CC(C)CC(=O)OCC(=O)O; CC(C)CC(=[OH+])OCC(=O)O; 841.7
- methoxy: COCC(=O)OCC(=O)O; COCC(=[OH+])OCC(=O)O; 847.0
- formyl: O=CCC(=O)OCC(=O)O; O=CCC(=[OH+])OCC(=O)O; 847.6
- methylthio: CSCC(=O)OCC(=O)O; CSCC(=[OH+])OCC(=O)O; 849.0
- cyclopropyl: O=C(O)COC(=O)CC1CC1; O=C(O)COC(=[OH+])CC1CC1; 850.9
- phenyl: O=C(O)COC(=O)Cc1ccccc1; O=C(O)COC(=[OH+])Cc1ccccc1; 855.5
- benzyl: O=C(O)COC(=O)CCc1ccccc1; O=C(O)COC(=[OH+])CCc1ccccc1; 861.6
- azidocarbonyl: [N-]=[N+]=NC(=O)CC(=O)OCC(=O)O; [N-]=[N+]=NC(=O)CC(=[OH+])OCC(=O)O; 864.2
- hydroxymethyl: O=C(O)COC(=O)CCO; O=C(O)COC(=[OH+])CCO; 864.7
- amino: NCC(=O)OCC(=O)O; NCC(=[OH+])OCC(=O)O; 867.7
- acetyl: CC(=O)CC(=O)OCC(=O)O; CC(=O)CC(=[OH+])OCC(=O)O; 870.6
- methoxycarbonyl: COC(=O)CC(=O)OCC(=O)O; COC(=O)CC(=[OH+])OCC(=O)O; 873.6

- bromo: COOCC(=O)OCBr; COOCC(=[OH+])OCBr; 831.5
- mercapto: COOCC(=O)OCS; COOCC(=[OH+])OCS; 845.4
- formyl: COOCC(=O)OCC=O; COOCC(=[OH+])OCC=O; 848.0
- H: COOCC(=O)OC; COOCC(=[OH+])OC; 850.4
- carbamoyl: COOCC(=O)OCC(N)=O; COOCC(=[OH+])OCC(N)=O; 861.1
- methoxy: COCOC(=O)COOC; COCOC(=[OH+])COOC; 863.5
- isopropyl: COOCC(=O)OCC(C)C; COOCC(=[OH+])OCC(C)C; 866.9